Computed acidities of CC(=O)COC(=O)c1cccc(C(N)=O)c1 (isolated molecules, 298.15 K, ±0.03 eV)

ion formed: atom; deprotonation enthalpy (eV)
- CC(=O)COC(=O)c1cccc(C([NH-])=O)c1: N; 15.026
- [CH2-]C(=O)COC(=O)c1cccc(C(N)=O)c1: C; 15.073
- CC(=O)[CH-]OC(=O)c1cccc(C(N)=O)c1: C; 15.205